**Computed bond strengths (isolated molecules, 298.15 K, ±0.6 kcal/mol)**

CN(C)C=COCC(F)(F)F:

{"bond": "C-O", "radicals_formed": "CN(C)C=C[O] + [CH2]C(F)(F)F", "bond_dissociation_enthalpy_kcal_per_mol": 47.4}
{"bond": "C-N", "radicals_formed": "methyl radical ([CH3]) + C[N]C=COCC(F)(F)F", "bond_dissociation_enthalpy_kcal_per_mol": 62.6}
{"bond": "C-H", "radicals_formed": "[CH2]N(C)C=COCC(F)(F)F + hydrogen atom ([H])", "bond_dissociation_enthalpy_kcal_per_mol": 91.7}
{"bond": "C-N", "radicals_formed": "C[N]C + [CH]=COCC(F)(F)F", "bond_dissociation_enthalpy_kcal_per_mol": 91.7}
{"bond": "C-C", "radicals_formed": "[CH2]OC=CN(C)C + F[C](F)F", "bond_dissociation_enthalpy_kcal_per_mol": 94.8}
{"bond": "C-H", "radicals_formed": "CN(C)C=CO[CH]C(F)(F)F + hydrogen atom ([H])", "bond_dissociation_enthalpy_kcal_per_mol": 96.2}
{"bond": "C-O", "radicals_formed": "[CH]=CN(C)C + [O]CC(F)(F)F", "bond_dissociation_enthalpy_kcal_per_mol": 96.8}
{"bond": "C-H", "radicals_formed": "CN(C)[C]=COCC(F)(F)F + hydrogen atom ([H])", "bond_dissociation_enthalpy_kcal_per_mol": 104.0}
{"bond": "C-H", "radicals_formed": "CN(C)C=[C]OCC(F)(F)F + hydrogen atom ([H])", "bond_dissociation_enthalpy_kcal_per_mol": 108.3}
{"bond": "C-F", "radicals_formed": "CN(C)C=COC[C](F)F + fluorine atom ([F])", "bond_dissociation_enthalpy_kcal_per_mol": 127.0}

CCCN(C)C(=O)CCc1ccccc1:

{"bond": "C-C", "radicals_formed": "[CH2]C(=O)N(C)CCC + benzyl radical ([CH2]c1ccccc1)", "bond_dissociation_enthalpy_kcal_per_mol": 75.7}
{"bond": "C-C", "radicals_formed": "ethyl radical ([CH2]C) + [CH2]N(C)C(=O)CCc1ccccc1", "bond_dissociation_enthalpy_kcal_per_mol": 82.3}
{"bond": "C-C", "radicals_formed": "CCCN(C)[C]=O + [CH2]Cc1ccccc1", "bond_dissociation_enthalpy_kcal_per_mol": 86.9}
{"bond": "C-N", "radicals_formed": "CCC[N]C(=O)CCc1ccccc1 + methyl radical ([CH3])", "bond_dissociation_enthalpy_kcal_per_mol": 87.9}
{"bond": "C-H", "radicals_formed": "CCCN(C)C(=O)C[CH]c1ccccc1 + hydrogen atom ([H])", "bond_dissociation_enthalpy_kcal_per_mol": 89.3}
{"bond": "C-N", "radicals_formed": "[CH2]CC + C[N]C(=O)CCc1ccccc1", "bond_dissociation_enthalpy_kcal_per_mol": 89.7}
{"bond": "C-C", "radicals_formed": "methyl radical ([CH3]) + [CH2]CN(C)C(=O)CCc1ccccc1", "bond_dissociation_enthalpy_kcal_per_mol": 90.3}
{"bond": "C-N", "radicals_formed": "CCC[N]C + O=[C]CCc1ccccc1", "bond_dissociation_enthalpy_kcal_per_mol": 91.3}
{"bond": "C-H", "radicals_formed": "[CH2]N(CCC)C(=O)CCc1ccccc1 + hydrogen atom ([H])", "bond_dissociation_enthalpy_kcal_per_mol": 92.7}
{"bond": "C-H", "radicals_formed": "CC[CH]N(C)C(=O)CCc1ccccc1 + hydrogen atom ([H])", "bond_dissociation_enthalpy_kcal_per_mol": 95.1}
{"bond": "C-H", "radicals_formed": "CCCN(C)C(=O)[CH]Cc1ccccc1 + hydrogen atom ([H])", "bond_dissociation_enthalpy_kcal_per_mol": 95.3}
{"bond": "C-H", "radicals_formed": "C[CH]CN(C)C(=O)CCc1ccccc1 + hydrogen atom ([H])", "bond_dissociation_enthalpy_kcal_per_mol": 98.7}
{"bond": "C-H", "radicals_formed": "[CH2]CCN(C)C(=O)CCc1ccccc1 + hydrogen atom ([H])", "bond_dissociation_enthalpy_kcal_per_mol": 102.2}
{"bond": "C-C", "radicals_formed": "[CH2]CC(=O)N(C)CCC + phenyl radical ([c]1ccccc1)", "bond_dissociation_enthalpy_kcal_per_mol": 104.1}
{"bond": "C-H", "radicals_formed": "CCCN(C)C(=O)CCc1[c]cccc1 + hydrogen atom ([H])", "bond_dissociation_enthalpy_kcal_per_mol": 112.1}
{"bond": "C-H", "radicals_formed": "CCCN(C)C(=O)CCc1c[c]ccc1 + hydrogen atom ([H])", "bond_dissociation_enthalpy_kcal_per_mol": 112.3}
{"bond": "C-H", "radicals_formed": "CCCN(C)C(=O)CCc1cc[c]cc1 + hydrogen atom ([H])", "bond_dissociation_enthalpy_kcal_per_mol": 112.7}

CC(=O)CC=CCC(F)(F)F:

{"bond": "C-C", "radicals_formed": "acetyl radical (C[C]=O) + [CH2]C=CCC(F)(F)F", "bond_dissociation_enthalpy_kcal_per_mol": 68.9}
{"bond": "C-H", "radicals_formed": "CC(=O)[CH]C=CCC(F)(F)F + hydrogen atom ([H])", "bond_dissociation_enthalpy_kcal_per_mol": 81.0}
{"bond": "C-C", "radicals_formed": "methyl radical ([CH3]) + O=[C]CC=CCC(F)(F)F", "bond_dissociation_enthalpy_kcal_per_mol": 84.8}
{"bond": "C-C", "radicals_formed": "[CH2]C=CCC(C)=O + F[C](F)F", "bond_dissociation_enthalpy_kcal_per_mol": 86.8}
{"bond": "C-H", "radicals_formed": "CC(=O)CC=C[CH]C(F)(F)F + hydrogen atom ([H])", "bond_dissociation_enthalpy_kcal_per_mol": 89.9}
{"bond": "C-C", "radicals_formed": "[CH2]C(C)=O + [CH]=CCC(F)(F)F", "bond_dissociation_enthalpy_kcal_per_mol": 95.9}
{"bond": "C-H", "radicals_formed": "[CH2]C(=O)CC=CCC(F)(F)F + hydrogen atom ([H])", "bond_dissociation_enthalpy_kcal_per_mol": 96.5}
{"bond": "C-C", "radicals_formed": "[CH]=CCC(C)=O + [CH2]C(F)(F)F", "bond_dissociation_enthalpy_kcal_per_mol": 104.2}
{"bond": "C-H", "radicals_formed": "CC(=O)C[C]=CCC(F)(F)F + hydrogen atom ([H])", "bond_dissociation_enthalpy_kcal_per_mol": 109.5}
{"bond": "C-H", "radicals_formed": "CC(=O)CC=[C]CC(F)(F)F + hydrogen atom ([H])", "bond_dissociation_enthalpy_kcal_per_mol": 110.2}
{"bond": "C-F", "radicals_formed": "CC(=O)CC=CC[C](F)F + fluorine atom ([F])", "bond_dissociation_enthalpy_kcal_per_mol": 128.2}

CCC1CCC(Cc2ccccc2)CC1:

{"bond": "C-C", "radicals_formed": "CCC1CC[CH]CC1 + benzyl radical ([CH2]c1ccccc1)", "bond_dissociation_enthalpy_kcal_per_mol": 77.5}
{"bond": "C-C", "radicals_formed": "ethyl radical ([CH2]C) + [CH]1CCC(Cc2ccccc2)CC1", "bond_dissociation_enthalpy_kcal_per_mol": 87.8}
{"bond": "C-H", "radicals_formed": "CCC1CCC([CH]c2ccccc2)CC1 + hydrogen atom ([H])", "bond_dissociation_enthalpy_kcal_per_mol": 88.4}
{"bond": "C-C", "radicals_formed": "methyl radical ([CH3]) + [CH2]C1CCC(Cc2ccccc2)CC1", "bond_dissociation_enthalpy_kcal_per_mol": 89.1}
{"bond": "C-H", "radicals_formed": "CCC1CC[C](Cc2ccccc2)CC1 + hydrogen atom ([H])", "bond_dissociation_enthalpy_kcal_per_mol": 97.4}
{"bond": "C-H", "radicals_formed": "CC[C]1CCC(Cc2ccccc2)CC1 + hydrogen atom ([H])", "bond_dissociation_enthalpy_kcal_per_mol": 97.7}
{"bond": "C-H", "radicals_formed": "C[CH]C1CCC(Cc2ccccc2)CC1 + hydrogen atom ([H])", "bond_dissociation_enthalpy_kcal_per_mol": 98.6}
{"bond": "C-H", "radicals_formed": "CCC1[CH]CC(Cc2ccccc2)CC1 + hydrogen atom ([H])", "bond_dissociation_enthalpy_kcal_per_mol": 99.1}
{"bond": "C-H", "radicals_formed": "CCC1C[CH]C(Cc2ccccc2)CC1 + hydrogen atom ([H])", "bond_dissociation_enthalpy_kcal_per_mol": 99.1}
{"bond": "C-H", "radicals_formed": "[CH2]CC1CCC(Cc2ccccc2)CC1 + hydrogen atom ([H])", "bond_dissociation_enthalpy_kcal_per_mol": 101.2}
{"bond": "C-C", "radicals_formed": "[CH2]C1CCC(CC)CC1 + phenyl radical ([c]1ccccc1)", "bond_dissociation_enthalpy_kcal_per_mol": 103.3}
{"bond": "C-H", "radicals_formed": "CCC1CCC(Cc2[c]cccc2)CC1 + hydrogen atom ([H])", "bond_dissociation_enthalpy_kcal_per_mol": 112.3}
{"bond": "C-H", "radicals_formed": "CCC1CCC(Cc2c[c]ccc2)CC1 + hydrogen atom ([H])", "bond_dissociation_enthalpy_kcal_per_mol": 112.4}
{"bond": "C-H", "radicals_formed": "CCC1CCC(Cc2cc[c]cc2)CC1 + hydrogen atom ([H])", "bond_dissociation_enthalpy_kcal_per_mol": 112.8}

C=C(c1ccc([N+](=O)[O-])cc1)C1CO1:

{"bond": "C-N", "radicals_formed": "C=C(c1cc[c]cc1)C1CO1 + O=[N+][O-]", "bond_dissociation_enthalpy_kcal_per_mol": 73.8}
{"bond": "C-H", "radicals_formed": "C=C([C]1CO1)c1ccc([N+](=O)[O-])cc1 + hydrogen atom ([H])", "bond_dissociation_enthalpy_kcal_per_mol": 94.1}
{"bond": "C-C", "radicals_formed": "C=[C]c1ccc([N+](=O)[O-])cc1 + [CH]1CO1", "bond_dissociation_enthalpy_kcal_per_mol": 98.4}
{"bond": "C-H", "radicals_formed": "C=C(c1ccc([N+](=O)[O-])cc1)C1[CH]O1 + hydrogen atom ([H])", "bond_dissociation_enthalpy_kcal_per_mol": 104.6}
{"bond": "C-H", "radicals_formed": "[CH]=C(c1ccc([N+](=O)[O-])cc1)C1CO1 + hydrogen atom ([H])", "bond_dissociation_enthalpy_kcal_per_mol": 112.7}
{"bond": "C-H", "radicals_formed": "C=C(c1[c]cc([N+](=O)[O-])cc1)C1CO1 + hydrogen atom ([H])", "bond_dissociation_enthalpy_kcal_per_mol": 113.0}
{"bond": "C-C", "radicals_formed": "C=[C]C1CO1 + O=[N+]([O-])c1cc[c]cc1", "bond_dissociation_enthalpy_kcal_per_mol": 115.0}
{"bond": "C-H", "radicals_formed": "C=C(c1c[c]c([N+](=O)[O-])cc1)C1CO1 + hydrogen atom ([H])", "bond_dissociation_enthalpy_kcal_per_mol": 115.5}